## Bond dissociation enthalpies, computed (isolated molecules, 298.15 K, from a machine-learned potential, ±2 kJ/mol)

### Nc1cc(O)[nH]n1

bond: radicals formed | bond dissociation enthalpy (kJ/mol)
C-N: amino radical, [NH2] + Oc1c[c]n[nH]1 | 455
C-O: Nc1c[c][nH]n1 + hydroxyl radical, [OH] | 484
N-H: [NH]c1cc(O)[nH]n1 + hydrogen atom, [H] | 375
C-H: Nc1[c]c(O)[nH]n1 + hydrogen atom, [H] | 506
O-H: Nc1cc([O])[nH]n1 + hydrogen atom, [H] | 309
N-H: NC1=N[N]C(O)=C1 + hydrogen atom, [H] | 356

### Nc1ccc(-c2cc(C=O)n[nH]2)cc1

C-N: amino radical, [NH2] + O=Cc1cc(-c2cc[c]cc2)[nH]n1 | 440
C-C: Nc1cc[c]cc1 + O=Cc1c[c][nH]n1 | 535
C-C: Nc1ccc(-c2c[c]n[nH]2)cc1 + formyl radical, [CH]=O | 437
N-H: [NH]c1ccc(-c2cc(C=O)n[nH]2)cc1 + hydrogen atom, [H] | 379
C-H: Nc1[c]cc(-c2cc(C=O)n[nH]2)cc1 + hydrogen atom, [H] | 475
C-H: Nc1c[c]c(-c2cc(C=O)n[nH]2)cc1 + hydrogen atom, [H] | 467
C-H: Nc1ccc(-c2[c]c(C=O)n[nH]2)cc1 + hydrogen atom, [H] | 510
C-H: Nc1ccc(-c2cc([C]=O)n[nH]2)cc1 + hydrogen atom, [H] | 386
N-H: Nc1ccc(C2=CC(C=O)=N[N]2)cc1 + hydrogen atom, [H] | 409

### Nc1ccc(-c2cc(CCl)[nH]n2)cc1

C-N: amino radical, [NH2] + ClCc1cc(-c2cc[c]cc2)n[nH]1 | 437
C-C: Nc1cc[c]cc1 + ClCc1c[c]n[nH]1 | 525
C-C: Nc1ccc(-c2c[c][nH]n2)cc1 + [CH2]Cl | 450
C-Cl: [CH2]c1cc(-c2ccc(N)cc2)n[nH]1 + chlorine atom, [Cl] | 294
N-H: [NH]c1ccc(-c2cc(CCl)[nH]n2)cc1 + hydrogen atom, [H] | 373
C-H: Nc1[c]cc(-c2cc(CCl)[nH]n2)cc1 + hydrogen atom, [H] | 473
C-H: Nc1c[c]c(-c2cc(CCl)[nH]n2)cc1 + hydrogen atom, [H] | 469
C-H: Nc1ccc(-c2[c]c(CCl)[nH]n2)cc1 + hydrogen atom, [H] | 502
C-H: Nc1ccc(-c2cc([CH]Cl)[nH]n2)cc1 + hydrogen atom, [H] | 359
N-H: Nc1ccc(C2=N[N]C(CCl)=C2)cc1 + hydrogen atom, [H] | 403

### Nc1ccc(-c2cc(OC(F)(F)F)n[nH]2)cc1

C-N: amino radical, [NH2] + FC(F)(F)Oc1cc(-c2cc[c]cc2)[nH]n1 | 440
C-C: Nc1cc[c]cc1 + FC(F)(F)Oc1c[c][nH]n1 | 535
C-O: Nc1ccc(-c2c[c]n[nH]2)cc1 + [O]C(F)(F)F | 478
C-O: Nc1ccc(-c2cc([O])n[nH]2)cc1 + F[C](F)F | 330
C-F: Nc1ccc(-c2cc(O[C](F)F)n[nH]2)cc1 + fluorine atom, [F] | 532
N-H: [NH]c1ccc(-c2cc(OC(F)(F)F)n[nH]2)cc1 + hydrogen atom, [H] | 379
C-H: Nc1[c]cc(-c2cc(OC(F)(F)F)n[nH]2)cc1 + hydrogen atom, [H] | 475
C-H: Nc1c[c]c(-c2cc(OC(F)(F)F)n[nH]2)cc1 + hydrogen atom, [H] | 468
C-H: Nc1ccc(-c2[c]c(OC(F)(F)F)n[nH]2)cc1 + hydrogen atom, [H] | 510
N-H: Nc1ccc(C2=CC(OC(F)(F)F)=N[N]2)cc1 + hydrogen atom, [H] | 398

### Nc1ccc(-c2ccn[nH]2)cc1

C-N: amino radical, [NH2] + [c]1ccc(-c2ccn[nH]2)cc1 | 438
C-C: Nc1cc[c]cc1 + [c]1ccn[nH]1 | 531
N-H: [NH]c1ccc(-c2ccn[nH]2)cc1 + hydrogen atom, [H] | 375
C-H: Nc1[c]cc(-c2ccn[nH]2)cc1 + hydrogen atom, [H] | 474
C-H: Nc1c[c]c(-c2ccn[nH]2)cc1 + hydrogen atom, [H] | 473
C-H: Nc1ccc(-c2[c]cn[nH]2)cc1 + hydrogen atom, [H] | 503
C-H: Nc1ccc(-c2c[c]n[nH]2)cc1 + hydrogen atom, [H] | 490
N-H: Nc1ccc(C2=CC=N[N]2)cc1 + hydrogen atom, [H] | 407

### O=C(O)Cc1cc(-c2ccc(F)cc2)[nH]n1

C-O: O=[C]Cc1cc(-c2ccc(F)cc2)[nH]n1 + hydroxyl radical, [OH] | 457
C-C: O=[C]O + [CH2]c1cc(-c2ccc(F)cc2)[nH]n1 | 344
C-C: [CH2]C(=O)O + Fc1ccc(-c2c[c]n[nH]2)cc1 | 438
C-C: O=C(O)Cc1c[c][nH]n1 + Fc1cc[c]cc1 | 529
C-F: O=C(O)Cc1cc(-c2cc[c]cc2)[nH]n1 + fluorine atom, [F] | 529
O-H: [O]C(=O)Cc1cc(-c2ccc(F)cc2)[nH]n1 + hydrogen atom, [H] | 457
C-H: O=C(O)[CH]c1cc(-c2ccc(F)cc2)[nH]n1 + hydrogen atom, [H] | 354
C-H: O=C(O)Cc1[c]c(-c2ccc(F)cc2)[nH]n1 + hydrogen atom, [H] | 506
C-H: O=C(O)Cc1cc(-c2[c]cc(F)cc2)[nH]n1 + hydrogen atom, [H] | 470
C-H: O=C(O)Cc1cc(-c2c[c]c(F)cc2)[nH]n1 + hydrogen atom, [H] | 483
N-H: O=C(O)CC1=N[N]C(c2ccc(F)cc2)=C1 + hydrogen atom, [H] | 412

### O=C(O)Cc1cc(CCO)[nH]n1

C-O: O=[C]Cc1cc(CCO)[nH]n1 + hydroxyl radical, [OH] | 459
C-C: O=[C]O + [CH2]c1cc(CCO)[nH]n1 | 347
C-C: [CH2]C(=O)O + OCCc1c[c]n[nH]1 | 439
C-C: O=C(O)Cc1c[c][nH]n1 + [CH2]CO | 476
C-C: [CH2]c1cc(CC(=O)O)n[nH]1 + [CH2]O | 325
C-O: [CH2]Cc1cc(CC(=O)O)n[nH]1 + hydroxyl radical, [OH] | 406
O-H: [O]C(=O)Cc1cc(CCO)[nH]n1 + hydrogen atom, [H] | 458
C-H: O=C(O)[CH]c1cc(CCO)[nH]n1 + hydrogen atom, [H] | 354
C-H: O=C(O)Cc1[c]c(CCO)[nH]n1 + hydrogen atom, [H] | 506
C-H: O=C(O)Cc1cc([CH]CO)[nH]n1 + hydrogen atom, [H] | 374
C-H: O=C(O)Cc1cc(C[CH]O)[nH]n1 + hydrogen atom, [H] | 403
O-H: [O]CCc1cc(CC(=O)O)n[nH]1 + hydrogen atom, [H] | 445
N-H: O=C(O)CC1=N[N]C(CCO)=C1 + hydrogen atom, [H] | 447

### O=C(O)Cc1cc(F)n[nH]1

C-O: O=[C]Cc1cc(F)n[nH]1 + hydroxyl radical, [OH] | 463
C-C: O=[C]O + [CH2]c1cc(F)n[nH]1 | 338
C-C: [CH2]C(=O)O + Fc1c[c][nH]n1 | 449
C-F: O=C(O)Cc1c[c]n[nH]1 + fluorine atom, [F] | 542
O-H: [O]C(=O)Cc1cc(F)n[nH]1 + hydrogen atom, [H] | 469
C-H: O=C(O)[CH]c1cc(F)n[nH]1 + hydrogen atom, [H] | 341
C-H: O=C(O)Cc1[c]c(F)n[nH]1 + hydrogen atom, [H] | 510
N-H: O=C(O)CC1=CC(F)=N[N]1 + hydrogen atom, [H] | 436